# Bonds broken and formed (computed, gas phase, 298.15 K, bond dissociation enthalpies in kJ/mol, ±2 kJ/mol)

CC(C)(C)OCCc1cnc[nH]1 + hydrogen chloride (Cl) → ClCc1cnc[nH]1 + COC(C)(C)C; broken C-C in CC(C)(C)OCCc1cnc[nH]1 315, Cl-H in hydrogen chloride (Cl) 431; formed C-Cl in ClCc1cnc[nH]1 293, C-H in COC(C)(C)C 398; ΔH 746 - 691 = 55 kJ/mol